Enthalpies of isomers of C10H14F5NO (calculated, isolated molecules, 298.15 K, ±0.012 eV)

| isomer | relative enthalpy (eV) |
| --- | --- |
| FC(F)[C@@H]1CCN[C@@H]2CC[C@@H](OC(F)(F)F)[C@H]21 | 0.000 |
| FC(F)[C@@H]1CCN[C@@H]2CC[C@H](OC(F)(F)F)[C@@H]21 | 0.041 |
| FC(F)[C@@H]1CCN[C@H]2CC[C@@H](OC(F)(F)F)[C@H]21 | 0.077 |
| FC(F)[C@@H]1CCN[C@H]2CC[C@@H](OC(F)(F)F)[C@@H]21 | 0.144 |